**Computed bond strengths of Cc1ncoc1N(C)C (gas phase, 298.15 K, some bonds left out, ±2 kJ/mol)**

| bond | radicals formed | bond dissociation enthalpy (kJ/mol) |
| --- | --- | --- |
| C-H | [CH2]c1ncoc1N(C)C + [H] | 371 |
| C-H | [CH2]N(C)c1ocnc1C + [H] | 384 |
| C-N | Cc1[c]ocn1 + C[N]C | 429 |
| C-C | [CH3] + CN(C)c1[c]nco1 | 457 |
| C-H | Cc1n[c]oc1N(C)C + [H] | 490 |